Dissociation curves, calculated (gas phase, molecules kept rigid in the shapes that they have in contact, zero with the same shapes far apart, ±0.4 kJ/mol)

FC(F)CCS and CC#N (acetonitrile), S···N:

distance (Å): interaction energy (kJ/mol)
3.36: -15.6
3.56: -22.1
3.76: -23.7
3.96: -22.7
4.16: -20.7
4.46: -17.1
4.76: -13.8
5.26: -9.5
5.76: -6.6
6.76: -3.4
7.76: -2.0
9.76: -0.8

c1ccc2[nH]ccc2c1 (indole) and OCCO (ethylene glycol), H···O:

1.57: -12.8
1.77: -30.0
1.97: -33.8
2.17: -31.9
2.37: -28.0
2.67: -21.8
2.97: -16.7
3.47: -10.7
3.97: -7.2
4.97: -3.6
5.97: -2.0
7.97: -0.8

NCOCCO and c1ccsc1 (thiophene), C···C:

3.10: -12.7
3.30: -20.4
3.50: -22.3
3.70: -21.2
3.90: -19.0
4.20: -15.2
4.50: -11.7
5.00: -7.5
5.50: -4.8
6.50: -2.0
7.50: -1.0
9.50: -0.3

BCCC#N and CC (ethane), B···C:

2.70: -4.4
2.90: -8.9
3.10: -9.9
3.30: -9.3
3.50: -8.0
3.80: -6.0
4.10: -4.3
4.60: -2.4
5.10: -1.4
6.10: -0.5
7.10: -0.3
9.10: -0.1

S=C[C@@H]1CO1 and C (methane), C···C:

3.21: -1.8
3.41: -5.7
3.61: -6.6
3.81: -6.1
4.01: -5.2
4.31: -3.7
4.61: -2.6
5.11: -1.4
5.61: -0.8
6.61: -0.3
7.61: -0.1
9.61: 0.0

[C-]#N (cyanide) and N#N (nitrogen), N···N:

2.94: -5.7
3.14: -8.4
3.34: -9.0
3.54: -8.6
3.74: -7.8
4.04: -6.4
4.34: -5.2
4.84: -3.6
5.34: -2.4
6.34: -1.2
7.34: -0.8
9.34: -0.4